# Calculated conformers of NN[C@H]1CCCC[C@H]([C@H](O)[C@@H]2CCO[C@H]2C(N)=O)C1 (isolated molecules, atoms numbered as in the SMILES, hydrogens last, ±0.1 kcal/mol)

conformer	shape	energy above the lowest (kcal/mol)
1	H20-N1-N2-C3 -93°; N1-N2-C3-C4 61°; C7-C8-C9-O10 -59°; C8-C9-O10-H34 -152°; C8-C9-C11-C12 -55°; hydrogen bond O10-H···O18 1.84 Å	0.00
2	H20-N1-N2-C3 -33°; N1-N2-C3-C4 68°; C7-C8-C9-O10 -71°; C8-C9-O10-H34 -108°; C8-C9-C11-C12 -73°; hydrogen bond O10-H···O18 1.87 Å	1.14
3	H20-N1-N2-C3 -33°; N1-N2-C3-C4 170°; C7-C8-C9-O10 -178°; C8-C9-O10-H34 80°; C8-C9-C11-C12 -178°	2.01
4	H20-N1-N2-C3 39°; N1-N2-C3-C4 -67°; C7-C8-C9-O10 171°; C8-C9-O10-H34 -95°; C8-C9-C11-C12 -87°; hydrogen bond O10-H···O18 1.84 Å	2.82
5	H20-N1-N2-C3 -156°; N1-N2-C3-C4 177°; C7-C8-C9-O10 171°; C8-C9-O10-H34 -55°; C8-C9-C11-C12 -170°	3.70